Conformers (calculated, gas phase, atoms numbered as in the SMILES, hydrogens last, ±0.4 kJ/mol):

**N#CCC[C@H](O)[C@H](O)Cc1ccccc1**

| conformer | shape | energy above the lowest (kJ/mol) |
| --- | --- | --- |
| 1 | C2-C3-C4-C5 -66°; C3-C4-C5-O6 -65°; C4-C5-O6-H21 -176°; C4-C5-C7-O8 178°; C5-C7-O8-H23 -172° | 0.00 |
| 2 | C2-C3-C4-C5 180°; C3-C4-C5-O6 -63°; C4-C5-O6-H21 -174°; C4-C5-C7-O8 179°; C5-C7-O8-H23 -171°; hydrogen bond O6-H···O8 2.22 Å | 0.64 |
| 3 | C2-C3-C4-C5 -66°; C3-C4-C5-O6 -57°; C4-C5-O6-H21 -81°; C4-C5-C7-O8 64°; C5-C7-O8-H23 174°; hydrogen bond O6-H···O8 2.20 Å | 2.26 |
| 4 | C2-C3-C4-C5 -54°; C3-C4-C5-O6 80°; C4-C5-O6-H21 -59°; C4-C5-C7-O8 -48°; C5-C7-O8-H23 -170° | 5.22 |
| 5 | C2-C3-C4-C5 88°; C3-C4-C5-O6 62°; C4-C5-O6-H21 -96°; C4-C5-C7-O8 72°; C5-C7-O8-H23 -173°; hydrogen bond O6-H···O8 2.11 Å | 5.55 |

**O=C[C@H]1CC[C@H]1CO**

| conformer | shape | energy above the lowest (kJ/mol) |
| --- | --- | --- |
| 1 | O1-C2-C3-C4 -121°; C5-C6-C7-O8 -179°; C6-C7-O8-H18 -67°; hydrogen bond O8-H···O1 1.93 Å | 0.00 |
| 2 | O1-C2-C3-C4 -45°; C5-C6-C7-O8 41°; C6-C7-O8-H18 73°; hydrogen bond O8-H···O1 1.95 Å | 2.33 |
| 3 | O1-C2-C3-C4 -10°; C5-C6-C7-O8 172°; C6-C7-O8-H18 -166° | 3.55 |
| 4 | O1-C2-C3-C4 -152°; C5-C6-C7-O8 171°; C6-C7-O8-H18 -74°; hydrogen bond O8-H···O1 2.04 Å | 3.88 |

**O=C[C@H]1CC[C@@H]1CO**

| conformer | shape | energy above the lowest (kJ/mol) |
| --- | --- | --- |
| 1 | O1-C2-C3-C4 3°; C5-C6-C7-O8 -169°; C6-C7-O8-H18 180° | 0.00 |
| 2 | O1-C2-C3-C4 -48°; C5-C6-C7-O8 -166°; C6-C7-O8-H18 -63° | 2.43 |
| 3 | O1-C2-C3-C4 144°; C5-C6-C7-O8 -52°; C6-C7-O8-H18 -81° | 3.01 |
| 4 | O1-C2-C3-C4 -109°; C5-C6-C7-O8 67°; C6-C7-O8-H18 68° | 3.19 |
| 5 | O1-C2-C3-C4 -112°; C5-C6-C7-O8 67°; C6-C7-O8-H18 177° | 4.28 |

**Br[C@H]1CCCNC1**

| conformer | shape | energy above the lowest (kJ/mol) |
| --- | --- | --- |
| 1 | Br1 on C2 axial | 0.00 |
| 2 | Br1 on C2 equatorial | 0.59 |

**c1ccc(CC[C@H]2CCCNC2)cc1**

| conformer | shape | energy above the lowest (kJ/mol) |
| --- | --- | --- |
| 1 | C3-C4-C5-C6 70°; C4-C5-C6-C7 61°; C5-C6-C7-C8 64°; C6 on C7 equatorial | 0.00 |
| 2 | C3-C4-C5-C6 -86°; C4-C5-C6-C7 -175°; C5-C6-C7-C8 175°; C6 on C7 equatorial | 2.48 |
| 3 | C3-C4-C5-C6 -88°; C4-C5-C6-C7 180°; C5-C6-C7-C8 -62°; C6 on C7 equatorial | 6.30 |
| 4 | C3-C4-C5-C6 69°; C4-C5-C6-C7 60°; C5-C6-C7-C8 63°; C6 on C7 axial | 6.64 |
| 5 | C3-C4-C5-C6 -87°; C4-C5-C6-C7 175°; C5-C6-C7-C8 60°; C6 on C7 axial | 7.31 |

**NC/C=C/C(=O)OCC1CC1**

| conformer | shape | energy above the lowest (kJ/mol) |
| --- | --- | --- |
| 1 | H12-N1-C2-C3 -59°; N1-C2-C3-C4 1°; C3-C4-C5-O6 1°; C4-C5-O7-C8 180°; C5-O7-C8-C9 79° | 0.00 |
| 2 | H12-N1-C2-C3 68°; N1-C2-C3-C4 3°; C3-C4-C5-O6 0°; C4-C5-O7-C8 -180°; C5-O7-C8-C9 -79° | 0.79 |
| 3 | H12-N1-C2-C3 -68°; N1-C2-C3-C4 -5°; C3-C4-C5-O6 -1°; C4-C5-O7-C8 -179°; C5-O7-C8-C9 180° | 1.47 |
| 4 | H12-N1-C2-C3 53°; N1-C2-C3-C4 -120°; C3-C4-C5-O6 -1°; C4-C5-O7-C8 178°; C5-O7-C8-C9 -94° | 1.65 |
| 5 | H12-N1-C2-C3 59°; N1-C2-C3-C4 1°; C3-C4-C5-O6 -173°; C4-C5-O7-C8 -178°; C5-O7-C8-C9 79° | 2.45 |